**Conformers, computed (gas phase, atoms numbered as in the SMILES, hydrogens last, machine-learned potential, ±0.1 kcal/mol)**

C#CCCC(=O)C(=O)CC=O:

conformer	shape	energy above the lowest (kcal/mol)
1	C2-C3-C4-C5 179°; C3-C4-C5-O6 0°; C4-C5-C7-O8 -24°; C5-C7-C9-C10 -66°; C7-C9-C10-O11 -1°	0.00
2	C2-C3-C4-C5 -71°; C3-C4-C5-O6 -12°; C4-C5-C7-O8 -24°; C5-C7-C9-C10 -68°; C7-C9-C10-O11 -1°	0.39
3	C2-C3-C4-C5 -179°; C3-C4-C5-O6 113°; C4-C5-C7-O8 -23°; C5-C7-C9-C10 -67°; C7-C9-C10-O11 -4°	0.87
4	C2-C3-C4-C5 71°; C3-C4-C5-O6 11°; C4-C5-C7-O8 -19°; C5-C7-C9-C10 -68°; C7-C9-C10-O11 -4°	0.92
5	C2-C3-C4-C5 179°; C3-C4-C5-O6 -2°; C4-C5-C7-O8 3°; C5-C7-C9-C10 -177°; C7-C9-C10-O11 -125°	1.53

CC#C/C(C)=C/OC:

conformer	shape	energy above the lowest (kcal/mol)
1	C4-C6-O7-C8 -170°	0.00
2	C4-C6-O7-C8 0°	5.32